Computed enthalpies of isomers (isolated molecules, 298.15 K, machine-learned potential, ±0.013 eV)

C6H12OS:

isomer: relative enthalpy (eV)
CC(C)C(=S)CCO: 0.000
C=CC[C@H](O)CSC: 0.191
CCC(=S)CCOC: 0.465
COCC(=S)C(C)C: 0.558

C9H12O2S:

OC[C@H](C[C@H]1CO1)c1cccs1: 0.000
OC[C@H](C[C@@H]1CO1)c1cccs1: 0.071